Electron affinities of radicals, computed (isolated molecules, 298.15 K, from a machine-learned potential, ±0.5 kcal/mol)

radical: anion, electron affinity (kcal/mol)
- [CH2]C(=O)OCC(=N)O: [CH2-]C(=O)OCC(=N)O, 61.1
- CC(=O)OCC(=N)[O]: CC(=O)OCC(=N)[O-], 72.5
- [CH2]C(=O)OCC(=N)c1ccc(Cl)cc1: [CH2-]C(=O)OCC(=N)c1ccc(Cl)cc1, 52.0
- [CH2]C(=O)OCC=N: [CH2-]C(=O)OCC=N, 48.4
- CC(C)(C)C(=N)C[CH]C(=O)O: CC(C)(C)C(=N)C[CH-]C(=O)O, 48.1
- CC(C)(C)C(=N)CCC([O])=O: CC(C)(C)C(=N)CCC(=O)[O-], 82.9